**Reaction energies (calculated, isolated molecules, 298.15 K, ±0.03 eV)**

| reaction | heat of reaction (eV) | ΔG (eV) |
| --- | --- | --- |
| C#CCC1C=CC=C1 + O → C#CCC1C=CCC1O | -0.309 | 0.193 |
| C#CCC1C=CC=C1 + Br → C#CCC1C=CC(Br)C1 | -0.637 | -0.165 |
| C#CCC1C=CC=C1 + BrBr → C#CCC1C=CC(Br)C1Br | -1.130 | -0.634 |
| C#CCC1C=CC=C1 + [H][H] → C#CCC1C=CCC1 | -1.091 | -0.718 |
| C#CCC1C=CC=C1 + C → C#CC + CC1C=CC=C1 | 0.091 | 0.041 |
| C#CCC1C=CC=C1 + C=C → C#CCC1C2C=CC1CC2 | -1.129 | -0.530 |
| C#CCC1C=CC=C1 + C → C#C + CCC1C=CC=C1 | 0.314 | 0.316 |
| C#CCC1C=CC=C1 + Br → C#CCC1C=CCC1Br | -0.598 | -0.131 |
| C1=CC(C2CCC2)C=C1 + O → OC1C=CC(C2CCC2)C1 | -0.266 | 0.213 |
| C1=CC(C2CCC2)C=C1 + [H][H] → C1=CC(C2CCC2)CC1 | -1.067 | -0.693 |
| C1=CC(C2CCC2)C=C1 + C=C → C1=CC2CCC1C2C1CCC1 | -1.101 | -0.496 |
| C1=CC(C2CCC2)C=C1 + [H][H] → CCC(C)C1C=CC=C1 | -1.483 | -1.159 |
| C1=CC(C2CCC2)C=C1 + [H][H] → CCCCC1C=CC=C1 | -1.447 | -1.147 |
| C1=CC(C2CCC2)C=C1 + ClCl → ClC1(C2CCC2)C=CC=C1 + Cl | -1.274 | -1.236 |
| C1=CC(C2CCC2)C=C1 + Br → BrC1C=CC(C2CCC2)C1 | -0.631 | -0.161 |
| C1=CC(C2CCC2)C=C1 + O → OC1CC=CC1C1CCC1 | -0.256 | 0.248 |
| C1=CC(C2CO2)C=C1 + O → OCC(O)C1C=CC=C1 | -0.995 | -0.510 |
| C1=CC(C2CO2)C=C1 + Cl → ClC1CC=CC1C1CO1 | -0.500 | -0.041 |
| C1=CC(C2CO2)C=C1 + BrBr → BrC1C=CC(C2CO2)C1Br | -1.109 | -0.619 |
| C1=CC(C2CO2)C=C1 + Br → BrC1C=CC(C2CO2)C1 | -0.633 | -0.170 |
| C1=CC(C2CO2)C=C1 + [H][H] → C1=CC(C2CO2)CC1 | -1.091 | -0.719 |
| C1=CC(C2CO2)C=C1 + O → OC1C=CC(C2CO2)C1 | -0.383 | 0.147 |
| C1=CC(C2CO2)C=C1 + ClCl → ClC1(C2CO2)C=CC=C1 + Cl | -1.182 | -1.147 |
| C1=CC(C2CO2)C=C1 + C=C → C1=CC2CCC1C2C1CO1 | -1.117 | -0.518 |
| C1=CC(Oc2ccccc2)C=C1 + ClCl → Clc1ccccc1OC1C=CC=C1 + Cl | -1.197 | -1.185 |
| C1=CC(Oc2ccccc2)C=C1 + ClCl → ClC1(Oc2ccccc2)C=CC=C1 + Cl | -1.278 | -1.259 |
| C1=CC(Oc2ccccc2)C=C1 + BrBr → BrC1C=CC(Oc2ccccc2)C1Br | -1.294 | -0.795 |
| C1=CC(Oc2ccccc2)C=C1 + O → OC1CC=CC1Oc1ccccc1 | -0.489 | -0.011 |
| C1=CC(Oc2ccccc2)C=C1 + O[N+](=O)[O-] → O=[N+]([O-])c1ccccc1OC1C=CC=C1 + O | -1.094 | -1.047 |
| C1=CC(Oc2ccccc2)C=C1 + Br → BrC1C=CC(Oc2ccccc2)C1 | -0.811 | -0.344 |
| C1=CC(Oc2ccccc2)C=C1 + [H][H] → C1=CC(Oc2ccccc2)CC1 | -1.318 | -0.955 |
| C1=CC(Oc2ccccc2)C=C1 + Br → BrC1CC=CC1Oc1ccccc1 | -0.806 | -0.339 |
| C=C(C)C1C=CC=C1 + C=C → C=C(C)C1C2C=CC1CC2 | -1.112 | -0.486 |
| C=C(C)C1C=CC=C1 + Br → CC(CBr)C1C=CC=C1 | -0.661 | -0.186 |
| C=C(C)C1C=CC=C1 + Br → C=C(C)C1C=CCC1Br | -0.554 | -0.076 |
| C=C(C)C1C=CC=C1 + C=CC=C → CC1(C2C=CC=C2)CC=CCC1 | -1.661 | -0.976 |
| C=C(C)C1C=CC=C1 + ClCl → C=C(C)C1(Cl)C=CC=C1 + Cl | -1.157 | -1.119 |
| C=C(C)C1C=CC=C1 + Cl → CC(C)(Cl)C1C=CC=C1 | -0.759 | -0.262 |
| C=C(C)C1C=CC=C1 + O → CC(CO)C1C=CC=C1 | -0.310 | 0.200 |
| C=C(C)C1C=CC=C1 + C → C=CC1C=CC=C1 + CC | 0.263 | 0.231 |
| C=CC1C=CC=C1 + [H][H] → C=CC1C=CCC1 | -1.081 | -0.706 |
| C=CC1C=CC=C1 + C=C → C=CC1C2C=CC1CC2 | -1.127 | -0.523 |
| C=CC1C=CC=C1 + C → C=C + CC1C=CC=C1 | 0.217 | 0.184 |
| C=CC1C=CC=C1 + ClCl → C=CC1(Cl)C=CC=C1 + Cl | -1.191 | -1.158 |
| C=CC1C=CC=C1 + Br → CC(Br)C1C=CC=C1 | -0.836 | -0.365 |
| C=CC1C=CC=C1 + BrBr → C=CC1C=CC(Br)C1Br | -1.113 | -0.627 |
| C=CC1C=CC=C1 + Cl → C=CC1C=CC(Cl)C1 | -0.523 | -0.066 |
| C=CC1C=CC=C1 + C=CC=C → C1=CC(C2CC=CCC2)C=C1 | -1.714 | -1.070 |
| CC(=O)C1C=CC=C1 + Cl → CC(=O)C1C=CCC1Cl | -0.492 | -0.033 |
| CC(=O)C1C=CC=C1 + Br → CC(=O)C1C=CC(Br)C1 | -0.604 | -0.144 |
| CC(=O)C1C=CC=C1 + C → CC1C=CC=C1 + CC=O | 0.397 | 0.319 |
| CC(=O)C1C=CC=C1 + C#N → CC(O)(C#N)C1C=CC=C1 | -0.468 | 0.044 |
| CC(=O)C1C=CC=C1 + O → CC(=O)C1C=CCC1O | -0.318 | 0.193 |
| CC(=O)C1C=CC=C1 + BrBr → CC(=O)C1C=CC(Br)C1Br | -1.060 | -0.559 |
| CC(=O)C1C=CC=C1 + ClCl → O=C(CCl)C1C=CC=C1 + Cl | -1.049 | -1.016 |
| CC(=O)C1C=CC=C1 + C=C → CC(=O)C1C2C=CC1CC2 | -1.112 | -0.503 |
| CC(=O)CC1C=CC=C1 + [H][H] → CC(O)CC1C=CC=C1 | -0.598 | -0.179 |
| CC(=O)CC1C=CC=C1 + C#N → CC(O)(C#N)CC1C=CC=C1 | -0.449 | 0.094 |
| CC(=O)CC1C=CC=C1 + Cl → CC(=O)CC1C=CCC1Cl | -0.522 | -0.035 |
| CC(=O)CC1C=CC=C1 + Br → CC(=O)CC1C=CC(Br)C1 | -0.647 | -0.171 |
| CC(=O)CC1C=CC=C1 + ClCl → O=C(CCl)CC1C=CC=C1 + Cl | -1.077 | -1.045 |
| CC(=O)CC1C=CC=C1 + C → CC=O + CCC1C=CC=C1 | 0.444 | 0.369 |
| CC(=O)CC1C=CC=C1 + O → CC(=O)CC1C=CCC1O | -0.330 | 0.204 |
| CC(=O)CC1C=CC=C1 + ClCl → CC(=O)CC1(Cl)C=CC=C1 + Cl | -1.174 | -1.125 |